**Geometry and vibrations, calculated (isolated molecules, Å, at the energy minimum)**

**CC(=O)CC[C@H](Cl)CF, C6H10ClFO**

19
CC(=O)CC[C@H](Cl)CF C6H10ClFO
H 0.5630 -0.2583 -1.5001
H -0.7279 -2.8093 1.6579
C 0.1699 1.0306 0.1842
H -2.2935 -2.8895 0.8113
H -0.7470 0.3292 2.0071
O -1.6300 -0.9368 -0.6284
H 0.6175 -0.6279 1.4998
H 0.3801 1.9630 -2.4224
C -1.6119 -2.2463 1.3582
H -2.0901 -1.8887 2.2705
H 0.7069 1.8013 0.7346
F 1.8668 2.7628 -1.3386
C -1.2072 -1.0779 0.4996
C 1.3213 1.6568 -1.9630
H -0.7196 1.4893 -0.2523
C 1.0413 0.5602 -0.9673
C -0.2519 -0.0835 1.1242
H 2.0178 1.3235 -2.7294
Cl 2.5945 -0.0985 -0.3458

Harmonic vibrations (cm^-1): 29, 41, 94, 103, 112, 190, 218, 280, 324, 373, 441, 468, 582, 638, 676, 780, 810, 921, 928, 974, 1005, 1034, 1090, 1120, 1152, 1197, 1216, 1240, 1291, 1314, 1339, 1389, 1408, 1414, 1428, 1456, 1474, 1476, 1486, 1508, 1770, 3039, 3046, 3053, 3057, 3081, 3109, 3116, 3123, 3125, 3165
Zero-point energy: 4.197 eV
Entropy at 298.15 K (vibrations below 60 cm^-1 counted as 60): 428.9 J/(mol K)
Rotational constants (GHz): 2.327, 0.716, 0.633

**CC(=O)N[C@H](CCC#N)CCc1ccccc1, C14H18N2O**

35
CC(=O)N[C@H](CCC#N)CCc1ccccc1 C14H18N2O
H 1.2762 3.3383 -2.3897
H -2.3536 -1.5611 -0.3416
C 0.0653 0.8530 1.9122
H -1.8393 -0.0067 -2.9273
H -0.1922 1.1553 2.9280
C 2.1887 -2.0803 3.0580
C -1.1977 0.3311 1.2190
C 1.1612 -0.1778 1.9638
C 1.2073 -1.0971 3.0132
H -1.4918 -0.6159 1.6755
H -0.3743 3.7288 -1.8588
C 2.1212 -0.2665 0.9554
C -2.2086 -0.6261 -0.8842
C 0.1609 1.6146 -1.8594
C 3.1027 -1.2523 0.9947
C 0.2382 3.0177 -2.4091
N -0.8126 1.3987 -0.9349
C 3.1404 -2.1602 2.0465
O 0.9147 0.7320 -2.2349
C -1.9928 -0.9285 -2.3672
H -0.1157 -0.4613 -0.4658
H 3.9051 -2.9232 2.0797
H -1.3921 2.1734 -0.6622
C -1.0217 0.1169 -0.2797
H 3.8360 -1.3078 0.2026
N -4.0628 -2.1800 -3.3679
H 2.2133 -2.7798 3.8818
H -2.0254 1.0294 1.3822
C -3.1388 -1.6310 -2.9420
H 2.0978 0.4281 0.1250
H -1.0983 -1.5353 -2.5062
H -0.0849 3.0005 -3.4483
H 0.4717 -1.0361 3.8061
H 0.4211 1.7448 1.3928
H -3.1192 -0.0355 -0.7575

Harmonic vibrations (cm^-1): 24, 29, 41, 47, 56, 63, 76, 95, 105, 163, 176, 204, 260, 295, 343, 366, 383, 409, 412, 440, 466, 492, 506, 559, 593, 620, 629, 640, 714, 764, 768, 779, 850, 862, 911, 930, 938, 970, 983, 990, 997, 1007, 1019, 1028, 1050, 1060, 1063, 1094, 1106, 1122, 1135, 1173, 1194, 1202, 1217, 1233, 1241, 1276, 1297, 1325, 1332, 1348, 1362, 1370, 1391, 1396, 1409, 1420, 1471, 1479, 1484, 1488, 1493, 1494, 1498, 1534, 1550, 1632, 1654, 1741, 2297, 3013, 3038, 3044, 3056, 3070, 3073, 3082, 3091, 3096, 3120, 3137, 3152, 3165, 3174, 3185, 3196, 3207, 3631
Zero-point energy: 8.069 eV
Entropy at 298.15 K (vibrations below 60 cm^-1 counted as 60): 573.0 J/(mol K)
Rotational constants (GHz): 0.611, 0.262, 0.228

**CC(=O)N[C@H](CCN)CCS(C)(=O)=O, C8H18N2O3S**

32
CC(=O)N[C@H](CCN)CCS(C)(=O)=O C8H18N2O3S
O 2.8336 -0.5465 -1.1887
H 1.2458 1.4875 -1.2520
H 2.6817 -3.2322 -2.0128
H -2.4038 -2.4128 2.2836
C -2.5395 -1.7868 1.4041
H 1.0262 -3.1521 -2.6768
H -0.5158 1.4818 -1.2314
H 0.4216 3.6422 1.8342
C -1.1787 -1.4172 0.8676
H 0.0381 -0.0134 -3.0084
C -0.0763 2.8381 1.2846
C 1.7039 -2.7656 -1.9199
N -0.9106 -0.0964 0.8210
O 2.3434 -0.8798 -3.5953
S 1.9648 -1.0489 -2.2199
C 0.7908 1.5879 1.3520
N -1.4330 2.5719 1.7891
H -0.1674 3.1731 0.2515
H -0.3301 -1.0925 -1.6462
H -1.5880 0.5789 1.1469
C 0.3697 0.8715 -1.0441
H -1.4000 2.4486 2.7940
H 1.2913 -2.8854 -0.9213
C 0.3827 0.4429 0.4250
C 0.3372 -0.3101 -2.0055
H 1.1076 -0.3600 0.5441
H -2.0296 3.3713 1.6226
O -0.3845 -2.2770 0.4991
H -3.1417 -0.9199 1.6664
H 0.8055 1.2163 2.3801
H -3.0614 -2.3779 0.6552
H 1.8166 1.8623 1.1011

Harmonic vibrations (cm^-1): 27, 48, 55, 67, 96, 101, 104, 145, 168, 217, 226, 247, 261, 279, 302, 323, 335, 383, 426, 448, 467, 494, 524, 590, 608, 619, 677, 755, 764, 821, 843, 866, 907, 945, 974, 985, 988, 996, 1019, 1034, 1056, 1063, 1087, 1117, 1135, 1161, 1184, 1225, 1242, 1274, 1311, 1328, 1337, 1351, 1358, 1359, 1386, 1395, 1411, 1417, 1435, 1457, 1464, 1474, 1477, 1482, 1483, 1495, 1524, 1568, 1657, 1716, 3012, 3033, 3043, 3056, 3056, 3077, 3082, 3092, 3095, 3111, 3141, 3142, 3145, 3165, 3175, 3494, 3538, 3580
Zero-point energy: 7.477 eV
Entropy at 298.15 K (vibrations below 60 cm^-1 counted as 60): 542.1 J/(mol K)
Rotational constants (GHz): 0.848, 0.395, 0.303

**CC(=O)N[C@H](CCN)CN(C)C, C8H19N3O**

31
CC(=O)N[C@H](CCN)CN(C)C C8H19N3O
O 2.4306 0.5281 -1.3740
C 1.9931 -1.6232 1.1119
H -1.0623 -0.3057 1.1911
C -0.1103 -0.4792 -0.7209
H 2.3289 -1.3576 0.1133
C 1.5346 1.3066 -1.0803
H -0.4285 1.5896 -0.5406
H -1.4813 -1.8579 -1.6242
C -0.2758 -0.9103 0.7346
H 2.5047 2.9869 -0.2268
C 1.7780 2.7947 -1.0131
C -1.3701 -0.7747 -1.5404
C 0.6040 -0.9851 2.9331
H -2.5620 1.6622 -1.8031
H 0.8738 3.3651 -0.8111
H -0.1798 -0.3040 3.2616
H -1.2075 -0.3969 -2.5528
H 1.6833 -2.6814 1.1296
H -0.6201 -1.9620 0.7486
H 0.2606 -2.0180 3.1087
N 0.9192 -0.7400 1.5383
H 1.4891 -0.8138 3.5433
H 2.2114 3.1199 -1.9558
H -3.4940 -0.5520 -1.6356
C -2.6747 -0.2103 -0.9947
N 0.2668 0.9153 -0.8142
H 2.8369 -1.5058 1.7896
H -3.4754 1.6003 -0.4670
H 0.7132 -1.0309 -1.1710
N -2.6193 1.2525 -0.8782
H -2.8670 -0.6124 -0.0001

Harmonic vibrations (cm^-1): 40, 48, 63, 78, 97, 114, 150, 166, 228, 250, 265, 270, 276, 320, 355, 395, 399, 447, 469, 521, 568, 602, 623, 683, 833, 861, 881, 912, 926, 981, 1008, 1012, 1034, 1059, 1073, 1078, 1092, 1125, 1126, 1144, 1191, 1209, 1234, 1264, 1304, 1311, 1320, 1329, 1356, 1383, 1397, 1408, 1426, 1436, 1446, 1469, 1479, 1481, 1490, 1494, 1496, 1502, 1515, 1524, 1529, 1559, 1657, 1732, 2890, 2924, 2931, 3001, 3034, 3055, 3057, 3072, 3074, 3088, 3089, 3105, 3121, 3140, 3145, 3145, 3491, 3577, 3610
Zero-point energy: 7.629 eV
Entropy at 298.15 K (vibrations below 60 cm^-1 counted as 60): 503.8 J/(mol K)
Rotational constants (GHz): 0.880, 0.752, 0.505

**CC(=O)N[C@H](CCS)C[N+](=O)[O-], C6H12N2O3S**

24
CC(=O)N[C@H](CCS)C[N+](=O)[O-] C6H12N2O3S
H -0.3359 -0.8553 3.3244
H -0.9941 3.6750 -1.5384
C 0.1721 -1.0806 1.2361
H 0.3471 3.4026 -0.4013
C -0.1444 3.0420 -1.3020
C -0.7397 -0.5880 2.3512
O -1.4820 1.1436 -1.8881
H 0.5598 3.0937 -2.1314
C -0.2223 -0.5466 -0.1334
C 0.4867 -1.2826 -1.2729
H -2.1638 -2.4776 2.4927
O 2.4928 -2.3137 -0.6984
N 1.9591 -1.2728 -1.0478
O 2.5353 -0.1990 -1.1789
H -1.2861 -0.7167 -0.2995
H 0.1658 -2.1716 1.2100
N -0.0148 0.8850 -0.1871
H 0.2998 -0.7814 -2.2179
H 0.8671 1.2312 0.1542
H -0.8297 0.4970 2.3167
S -2.4446 -1.1960 2.2307
H 1.2017 -0.7819 1.4616
C -0.6210 1.6194 -1.1707
H 0.1911 -2.3256 -1.3096

Harmonic vibrations (cm^-1): 19, 35, 38, 50, 72, 94, 109, 154, 190, 211, 234, 308, 375, 416, 454, 473, 513, 558, 604, 636, 650, 679, 775, 812, 854, 904, 928, 970, 1003, 1009, 1022, 1056, 1062, 1137, 1151, 1207, 1235, 1260, 1284, 1309, 1335, 1357, 1390, 1406, 1410, 1426, 1475, 1477, 1482, 1486, 1495, 1541, 1602, 1754, 2700, 3018, 3057, 3071, 3083, 3093, 3111, 3129, 3135, 3163, 3185, 3610
Zero-point energy: 5.197 eV
Entropy at 298.15 K (vibrations below 60 cm^-1 counted as 60): 503.7 J/(mol K)
Rotational constants (GHz): 0.814, 0.599, 0.400